Enthalpies of homolysis, calculated (gas phase, 298.15 K, some bonds left out, machine-learned potential, ±2 kJ/mol):

CP(C)(=O)c1cccc(C2CO2)c1

| bond | radicals formed | enthalpy of homolysis (kJ/mol) |
| --- | --- | --- |
| C-P | [CH3] + C[P](=O)c1cccc(C2CO2)c1 | 358 |
| C-P | C[P](C)=O + [c]1cccc(C2CO2)c1 | 408 |
| C-H | CP(C)(=O)c1cccc([C]2CO2)c1 + [H] | 408 |
| C-H | [CH2]P(C)(=O)c1cccc(C2CO2)c1 + [H] | 431 |
| C-H | CP(C)(=O)c1cccc(C2[CH]O2)c1 + [H] | 434 |
| C-C | CP(C)(=O)c1c[c]ccc1 + [CH]1CO1 | 460 |
| C-H | CP(C)(=O)c1[c]ccc(C2CO2)c1 + [H] | 468 |
| C-H | CP(C)(=O)c1[c]c(C2CO2)ccc1 + [H] | 469 |
| C-H | CP(C)(=O)c1c[c]cc(C2CO2)c1 + [H] | 472 |
| C-H | CP(C)(=O)c1cc[c]c(C2CO2)c1 + [H] | 473 |

NCSCC(=O)O

| bond | radicals formed | enthalpy of homolysis (kJ/mol) |
| --- | --- | --- |
| C-S | NC[S] + [CH2]C(=O)O | 290 |
| C-S | [CH2]N + O=C(O)C[S] | 295 |
| C-N | [NH2] + [CH2]SCC(=O)O | 341 |
| C-C | [CH2]SCN + O=[C]O | 353 |
| C-H | NCS[CH]C(=O)O + [H] | 362 |
| C-H | N[CH]SCC(=O)O + [H] | 385 |
| N-H | [NH]CSCC(=O)O + [H] | 424 |
| O-H | NCSCC([O])=O + [H] | 452 |
| C-O | NCSC[C]=O + [OH] | 457 |

N#Cc1ncc(C(=O)O)cn1

| bond | radicals formed | enthalpy of homolysis (kJ/mol) |
| --- | --- | --- |
| C-C | N#Cc1nc[c]cn1 + O=[C]O | 445 |
| C-H | N#Cc1n[c]c(C(=O)O)cn1 + [H] | 457 |
| C-O | N#Cc1ncc([C]=O)cn1 + [OH] | 464 |
| O-H | N#Cc1ncc(C([O])=O)cn1 + [H] | 470 |
| C-C | [C]#N + O=C(O)c1cn[c]nc1 | 520 |

COCOC(=O)NCN(C)C

| bond | radicals formed | enthalpy of homolysis (kJ/mol) |
| --- | --- | --- |
| C-N | [CH2]NC(=O)OCOC + C[N]C | 317 |
| C-N | C[N]CNC(=O)OCOC + [CH3] | 338 |
| C-O | [CH3] + CN(C)CNC(=O)OC[O] | 343 |
| C-O | C[O] + [CH2]OC(=O)NCN(C)C | 371 |
| C-O | [CH2]OC + CN(C)CNC([O])=O | 374 |
| C-N | COCOC([NH])=O + [CH2]N(C)C | 381 |
| C-H | [CH2]N(C)CNC(=O)OCOC + [H] | 383 |
| C-H | COCOC(=O)N[CH]N(C)C + [H] | 393 |
| C-O | COC[O] + CN(C)CN[C]=O | 400 |
| C-H | [CH2]OCOC(=O)NCN(C)C + [H] | 403 |
| C-H | CO[CH]OC(=O)NCN(C)C + [H] | 412 |
| C-N | COCO[C]=O + CN(C)C[NH] | 423 |
| N-H | COCOC(=O)[N]CN(C)C + [H] | 452 |

NC(=O)C1CCCCC1C=O

| bond | radicals formed | enthalpy of homolysis (kJ/mol) |
| --- | --- | --- |
| C-C | NC(=O)C1[CH]CCCC1 + [CH]=O | 354 |
| C-H | NC(=O)C1CCCC[C]1C=O + [H] | 358 |
| C-C | N[C]=O + O=CC1[CH]CCCC1 | 369 |
| C-H | NC(=O)C1CCCCC1[C]=O + [H] | 377 |
| C-H | NC(=O)[C]1CCCCC1C=O + [H] | 392 |
| C-H | NC(=O)C1C[CH]CCC1C=O + [H] | 415 |
| C-H | NC(=O)C1CCC[CH]C1C=O + [H] | 415 |
| C-H | NC(=O)C1CC[CH]CC1C=O + [H] | 417 |
| C-H | NC(=O)C1[CH]CCCC1C=O + [H] | 418 |
| C-N | [NH2] + O=[C]C1CCCCC1C=O | 419 |
| N-H | [NH]C(=O)C1CCCCC1C=O + [H] | 469 |

SC=CC=NCl

| bond | radicals formed | enthalpy of homolysis (kJ/mol) |
| --- | --- | --- |
| Cl-N | [N]=CC=CS + [Cl] | 229 |
| S-H | [S]C=CC=NCl + [H] | 338 |
| C-S | [SH] + [CH]=CC=NCl | 371 |
| C-H | SC=[C]C=NCl + [H] | 444 |
| C-H | S[C]=CC=NCl + [H] | 444 |

CSc1nccc(Br)n1

| bond | radicals formed | enthalpy of homolysis (kJ/mol) |
| --- | --- | --- |
| C-Br | CSc1n[c]ccn1 + [Br] | 321 |
| C-S | [CH3] + [S]c1nccc(Br)n1 | 326 |
| C-S | C[S] + Brc1ccn[c]n1 | 366 |
| C-H | [CH2]Sc1nccc(Br)n1 + [H] | 399 |
| C-H | CSc1n[c]cc(Br)n1 + [H] | 448 |
| C-H | CSc1nc[c]c(Br)n1 + [H] | 487 |

CCOc1cncc(S(=O)(=O)c2cnnc(F)n2)c1

| bond | radicals formed | enthalpy of homolysis (kJ/mol) |
| --- | --- | --- |
| C-S | CCOc1cncc([S](=O)=O)c1 + Fc1n[c]cnn1 | 297 |
| C-O | [CH2]C + [O]c1cncc(S(=O)(=O)c2cnnc(F)n2)c1 | 304 |
| C-S | CCOc1c[c]cnc1 + O=[S](=O)c1cnnc(F)n1 | 353 |
| C-C | [CH3] + [CH2]Oc1cncc(S(=O)(=O)c2cnnc(F)n2)c1 | 379 |
| C-H | C[CH]Oc1cncc(S(=O)(=O)c2cnnc(F)n2)c1 + [H] | 407 |
| C-H | [CH2]COc1cncc(S(=O)(=O)c2cnnc(F)n2)c1 + [H] | 431 |
| C-O | CC[O] + O=S(=O)(c1c[c]cnc1)c1cnnc(F)n1 | 436 |
| C-H | CCOc1[c]ncc(S(=O)(=O)c2cnnc(F)n2)c1 + [H] | 449 |
| C-H | CCOc1cn[c]c(S(=O)(=O)c2cnnc(F)n2)c1 + [H] | 461 |
| C-H | CCOc1cncc(S(=O)(=O)c2[c]nnc(F)n2)c1 + [H] | 477 |
| C-H | CCOc1[c]c(S(=O)(=O)c2cnnc(F)n2)cnc1 + [H] | 480 |
| C-F | CCOc1cncc(S(=O)(=O)c2cnn[c]n2)c1 + [F] | 538 |